Heats of reaction, calculated (gas phase, 298.15 K, from a machine-learned potential, ±0.7 kcal/mol):

reaction: type; heat of reaction (kcal/mol)
- C#CCC(=O)N(C)CC(C)=O + hydroxylamine (NO) -> C#CCC(=O)N(C)CC(C)=NO + water (O): oxime formation; -11.0
- C#CCC(=O)N(C)CC(C)=O + hydrogen ([H][H]) -> C=CCC(=O)N(C)CC(C)=O: hydrogenation of the C#C bond to C=C; -41.4